## Conformers, calculated (isolated molecules, atoms numbered as in the SMILES, hydrogens last, from a machine-learned potential, ±0.4 kJ/mol)

### Cc1ccc([C@@H](O)C(=O)CCC(=O)O)cc1

{"conformer": "1", "shape": "C4-C5-C6-O7 135°; C5-C6-O7-H23 130°; C5-C6-C8-O9 -126°; C6-C8-C10-C11 151°; C8-C10-C11-C12 -65°; hydrogen bond O7-H···O9 1.99 Å", "delta_e_kj_per_mol": 0.0}
{"conformer": "2", "shape": "C4-C5-C6-O7 -44°; C5-C6-O7-H23 130°; C5-C6-C8-O9 -126°; C6-C8-C10-C11 152°; C8-C10-C11-C12 -66°; hydrogen bond O7-H···O9 1.98 Å", "delta_e_kj_per_mol": 0.2}
{"conformer": "3", "shape": "C4-C5-C6-O7 137°; C5-C6-O7-H23 121°; C5-C6-C8-O9 -118°; C6-C8-C10-C11 -177°; C8-C10-C11-C12 -177°; hydrogen bond O7-H···O9 1.97 Å", "delta_e_kj_per_mol": 6.0}
{"conformer": "4", "shape": "C4-C5-C6-O7 137°; C5-C6-O7-H23 118°; C5-C6-C8-O9 -115°; C6-C8-C10-C11 -171°; C8-C10-C11-C12 -173°; hydrogen bond O7-H···O9 1.97 Å", "delta_e_kj_per_mol": 6.2}
{"conformer": "5", "shape": "C4-C5-C6-O7 138°; C5-C6-O7-H23 129°; C5-C6-C8-O9 -126°; C6-C8-C10-C11 160°; C8-C10-C11-C12 -62°; hydrogen bond O7-H···O9 1.98 Å", "delta_e_kj_per_mol": 8.3}

### Cc1ccc([C@@H](O)C(=O)CCCl)cc1

{"conformer": "1", "shape": "C4-C5-C6-O7 137°; C5-C6-O7-H21 128°; C5-C6-C8-O9 -125°; C6-C8-C10-C11 149°; C8-C10-C11-Cl12 -70°; hydrogen bond O7-H···O9 1.99 Å", "delta_e_kj_per_mol": 0.0}
{"conformer": "2", "shape": "C4-C5-C6-O7 135°; C5-C6-O7-H21 127°; C5-C6-C8-O9 -125°; C6-C8-C10-C11 171°; C8-C10-C11-Cl12 179°; hydrogen bond O7-H···O9 1.98 Å", "delta_e_kj_per_mol": 0.7}
{"conformer": "3", "shape": "C4-C5-C6-O7 140°; C5-C6-O7-H21 120°; C5-C6-C8-O9 -118°; C6-C8-C10-C11 -104°; C8-C10-C11-Cl12 -177°; hydrogen bond O7-H···O9 1.98 Å", "delta_e_kj_per_mol": 0.7}
{"conformer": "4", "shape": "C4-C5-C6-O7 -50°; C5-C6-O7-H21 116°; C5-C6-C8-O9 -115°; C6-C8-C10-C11 -148°; C8-C10-C11-Cl12 71°; hydrogen bond O7-H···O9 1.99 Å", "delta_e_kj_per_mol": 1.6}
{"conformer": "5", "shape": "C4-C5-C6-O7 -61°; C5-C6-O7-H21 125°; C5-C6-C8-O9 -122°; C6-C8-C10-C11 45°; C8-C10-C11-Cl12 59°; hydrogen bond O7-H···O9 1.96 Å", "delta_e_kj_per_mol": 4.9}

### Cc1ccc([C@@H](O)C(=O)CN(C)C)cc1

{"conformer": "1", "shape": "C4-C5-C6-O7 144°; C5-C6-O7-H22 119°; C5-C6-C8-O9 -118°; C6-C8-C10-N11 46°; C8-C10-N11-C12 72°; hydrogen bond O7-H···O9 1.97 Å", "delta_e_kj_per_mol": 0.0}
{"conformer": "2", "shape": "C4-C5-C6-O7 -41°; C5-C6-O7-H22 118°; C5-C6-C8-O9 -118°; C6-C8-C10-N11 45°; C8-C10-N11-C12 -165°; hydrogen bond O7-H···O9 1.97 Å", "delta_e_kj_per_mol": 0.0}
{"conformer": "3", "shape": "C4-C5-C6-O7 -177°; C5-C6-O7-H22 70°; C5-C6-C8-O9 79°; C6-C8-C10-N11 41°; C8-C10-N11-C12 73°; hydrogen bond O7-H···N11 1.96 Å", "delta_e_kj_per_mol": 2.1}
{"conformer": "4", "shape": "C4-C5-C6-O7 168°; C5-C6-O7-H22 146°; C5-C6-C8-O9 81°; C6-C8-C10-N11 -70°; C8-C10-N11-C12 -72°; hydrogen bond O7-H···N11 1.93 Å", "delta_e_kj_per_mol": 7.1}
{"conformer": "5", "shape": "C4-C5-C6-O7 -13°; C5-C6-O7-H22 88°; C5-C6-C8-O9 102°; C6-C8-C10-N11 -56°; C8-C10-N11-C12 -72°; hydrogen bond O7-H···N11 1.86 Å", "delta_e_kj_per_mol": 7.9}

### Cc1ccc(CC(=O)[C@@H](O)C(=O)O)cc1

{"conformer": "1", "shape": "C4-C5-C6-C7 103°; C5-C6-C7-O8 112°; C6-C7-C9-O10 175°; C7-C9-O10-H24 1°; C7-C9-C11-O12 64°; hydrogen bond O10-H···O8 1.92 Å; hydrogen bond O13-H···O10 1.89 Å", "delta_e_kj_per_mol": 0.0}
{"conformer": "2", "shape": "C4-C5-C6-C7 74°; C5-C6-C7-O8 -66°; C6-C7-C9-O10 -178°; C7-C9-O10-H24 -4°; C7-C9-C11-O12 69°; hydrogen bond O10-H···O8 1.92 Å; hydrogen bond O13-H···O10 1.91 Å", "delta_e_kj_per_mol": 6.4}
{"conformer": "3", "shape": "C4-C5-C6-C7 118°; C5-C6-C7-O8 102°; C6-C7-C9-O10 -9°; C7-C9-O10-H24 126°; C7-C9-C11-O12 -133°; hydrogen bond O10-H···O12 2.01 Å; hydrogen bond O13-H···O8 1.89 Å", "delta_e_kj_per_mol": 8.1}

### Cc1ccc(CC(=O)[C@@H](O)CC#N)cc1

{"conformer": "1", "shape": "C4-C5-C6-C7 115°; C5-C6-C7-O8 111°; C6-C7-C9-O10 167°; C7-C9-O10-H24 7°; C7-C9-C11-C12 73°; hydrogen bond O10-H···O8 1.96 Å", "delta_e_kj_per_mol": 0.0}
{"conformer": "2", "shape": "C4-C5-C6-C7 121°; C5-C6-C7-O8 130°; C6-C7-C9-O10 -175°; C7-C9-O10-H24 -2°; C7-C9-C11-C12 -51°; hydrogen bond O10-H···O8 1.97 Å", "delta_e_kj_per_mol": 2.8}
{"conformer": "3", "shape": "C4-C5-C6-C7 103°; C5-C6-C7-O8 -11°; C6-C7-C9-O10 180°; C7-C9-O10-H24 0°; C7-C9-C11-C12 -45°; hydrogen bond O10-H···O8 1.96 Å", "delta_e_kj_per_mol": 9.6}
{"conformer": "4", "shape": "C4-C5-C6-C7 54°; C5-C6-C7-O8 -108°; C6-C7-C9-O10 -5°; C7-C9-O10-H24 -57°; C7-C9-C11-C12 -61°", "delta_e_kj_per_mol": 10.3}
{"conformer": "5", "shape": "C4-C5-C6-C7 57°; C5-C6-C7-O8 -105°; C6-C7-C9-O10 -6°; C7-C9-O10-H24 -58°; C7-C9-C11-C12 -61°", "delta_e_kj_per_mol": 10.3}

### Cc1ccc(CC(=O)[C@@H](O)[SiH3])cc1

{"conformer": "1", "shape": "C4-C5-C6-C7 52°; C5-C6-C7-O8 -83°; C6-C7-C9-O10 179°; C7-C9-O10-H22 -1°; hydrogen bond O10-H···O8 1.98 Å", "delta_e_kj_per_mol": 0.0}
{"conformer": "2", "shape": "C4-C5-C6-C7 -64°; C5-C6-C7-O8 121°; C6-C7-C9-O10 173°; C7-C9-O10-H22 3°; hydrogen bond O10-H···O8 1.98 Å", "delta_e_kj_per_mol": 0.5}
{"conformer": "3", "shape": "C4-C5-C6-C7 114°; C5-C6-C7-O8 131°; C6-C7-C9-O10 174°; C7-C9-O10-H22 5°; hydrogen bond O10-H···O8 1.98 Å", "delta_e_kj_per_mol": 0.6}
{"conformer": "4", "shape": "C4-C5-C6-C7 114°; C5-C6-C7-O8 95°; C6-C7-C9-O10 169°; C7-C9-O10-H22 4°; hydrogen bond O10-H···O8 1.99 Å", "delta_e_kj_per_mol": 0.9}
{"conformer": "5", "shape": "C4-C5-C6-C7 117°; C5-C6-C7-O8 99°; C6-C7-C9-O10 169°; C7-C9-O10-H22 5°; hydrogen bond O10-H···O8 1.99 Å", "delta_e_kj_per_mol": 1.1}